Relaxed molecules: calculated positions (Å); atoms in the order of the SMILES, hydrogens last

atom x y z
C1 -3.082 -0.838 1.826
O2 -2.623 -1.613 0.729
C3 -2.343 -0.852 -0.382
O4 -1.197 -0.014 -0.171
C5 -0.018 -0.601 -0.417
O6 0.155 -1.678 -0.918
O7 0.940 0.241 -0.024
C8 2.271 -0.242 -0.284
S9 3.455 0.931 0.327
C10 3.165 2.262 -0.853
H11 -2.303 -0.169 2.188
H12 -3.359 -1.535 2.610
H13 -3.956 -0.248 1.538
H14 -2.148 -1.529 -1.206
H15 -3.142 -0.145 -0.603
H16 2.386 -0.400 -1.355
H17 2.430 -1.183 0.238
H18 3.362 1.923 -1.868
H19 3.860 3.061 -0.604
H20 2.148 2.631 -0.767

SMILES: COCOC(=O)OCSC

atom x y z
C1 2.217 1.040 1.580
S2 0.519 1.581 1.385
O3 0.319 1.841 -0.062
C4 -0.285 -0.019 1.740
C5 -0.026 -0.971 0.598
O6 0.972 -1.648 0.526
N7 -1.067 -1.034 -0.340
C8 -0.864 -0.560 -1.499
C9 -1.939 -0.622 -2.530
Cl10 -1.280 -1.344 -4.021
H11 2.390 0.785 2.624
H12 2.410 0.187 0.933
H13 2.830 1.892 1.297
H14 0.127 -0.403 2.671
H15 -1.345 0.197 1.844
H16 0.069 -0.071 -1.776
H17 -2.279 0.379 -2.786
H18 -2.767 -1.231 -2.187

SMILES: C[S@@](=O)CC(=O)/N=C/CCl

atom x y z
C1 -0.018 -2.166 1.854
C2 -0.607 -1.736 0.525
S3 0.636 -1.168 -0.671
S4 1.346 0.531 0.195
C5 0.169 1.785 -0.386
C6 0.343 2.059 -1.860
Cl7 -0.856 3.270 -2.404
H8 -0.806 -2.499 2.528
H9 0.504 -1.335 2.325
H10 0.690 -2.981 1.716
H11 -1.090 -2.570 0.013
H12 -1.351 -0.950 0.648
H13 -0.847 1.461 -0.165
H14 0.380 2.678 0.203
H15 0.178 1.159 -2.445
H16 1.328 2.461 -2.075

SMILES: CCSSCCCl

atom x y z
N1 -1.241 -0.991 2.216
C2 -0.730 -0.178 1.264
O3 -1.196 0.934 1.044
C4 0.411 -0.732 0.475
C5 1.643 0.084 0.296
C6 0.847 0.112 -0.726
B7 0.168 0.789 -1.958
O8 -0.970 1.475 -1.745
O9 0.661 0.714 -3.223
H10 -0.818 -1.872 2.429
H11 -2.011 -0.664 2.770
H12 0.465 -1.815 0.420
H13 2.501 0.475 0.810
H14 -1.197 1.468 -0.801
H15 1.468 0.203 -3.273

SMILES: NC(=O)[C@@H]1C=C1B(O)O

atom x y z
C1 -3.048 -0.047 -0.479
C2 -2.015 0.387 -1.194
C3 -0.588 0.329 -0.756
O4 -0.501 -0.281 0.509
C5 0.759 -0.414 1.015
C6 1.902 0.015 0.471
N7 3.149 -0.045 1.137
H8 -2.905 -0.483 0.498
H9 -4.055 0.027 -0.863
H10 -2.172 0.822 -2.174
H11 -0.167 1.340 -0.715
H12 0.002 -0.240 -1.485
H13 0.739 -0.907 1.977
H14 1.930 0.515 -0.485
H15 3.871 -0.439 0.552
H16 3.099 -0.580 1.991

SMILES: C=CCO/C=C/N

atom x y z
C1 1.104 2.507 -0.108
C2 -0.211 1.734 -0.028
C3 -1.124 2.218 -1.159
C4 -0.869 2.042 1.321
C5 -0.001 0.230 -0.155
C6 1.258 -0.343 -0.329
C7 1.418 -1.721 -0.437
C8 0.304 -2.533 -0.374
O9 0.452 -3.909 -0.550
N10 0.625 -4.621 0.697
O11 0.755 -5.795 0.526
O12 0.616 -3.971 1.704
C13 -0.966 -2.003 -0.205
C14 -1.108 -0.628 -0.098
H15 1.786 2.221 0.692
H16 1.605 2.350 -1.064
H17 0.901 3.573 -0.008
H18 -0.681 2.011 -2.133
H19 -2.099 1.732 -1.122
H20 -1.283 3.294 -1.075
H21 -1.020 3.118 1.425
H22 -0.240 1.703 2.145
H23 -1.839 1.556 1.415
H24 2.138 0.281 -0.381
H25 2.396 -2.162 -0.571
H26 -1.820 -2.662 -0.159
H27 -2.099 -0.218 0.032

SMILES: CC(C)(C)c1ccc(O[N+](=O)[O-])cc1

atom x y z
C1 2.374 3.588 -0.058
O2 1.545 2.718 -0.796
C3 1.100 1.647 -0.008
C4 0.222 0.753 -0.840
N5 -0.089 0.900 -2.058
O6 -0.214 -0.274 -0.097
C7 -1.084 -1.220 -0.790
N8 -1.478 -2.253 0.089
C9 -2.294 -1.790 1.197
C10 -0.376 -3.084 0.538
H11 3.264 3.067 0.306
H12 1.838 4.009 0.798
H13 2.673 4.391 -0.724
H14 0.525 2.003 0.855
H15 1.941 1.059 0.375
H16 0.357 1.745 -2.405
H17 -1.948 -0.669 -1.152
H18 -0.529 -1.622 -1.634
H19 -1.728 -1.185 1.915
H20 -3.120 -1.193 0.816
H21 -2.706 -2.651 1.722
H22 -0.774 -3.953 1.060
H23 0.192 -3.431 -0.324
H24 0.305 -2.555 1.215

SMILES: COCC(=N)OCN(C)C

atom x y z
C1 1.272 -2.348 -2.478
C2 0.296 -1.208 -2.532
O3 0.486 -0.214 -3.196
C4 -0.961 -1.326 -1.684
C5 -0.955 -0.263 -0.609
O6 0.136 -0.563 0.256
C7 0.349 0.289 1.277
C8 -0.340 1.396 1.593
B9 0.091 2.231 2.819
O10 1.146 1.812 3.580
O11 -0.533 3.390 3.199
H12 1.601 -2.475 -1.446
H13 0.778 -3.274 -2.774
H14 2.121 -2.150 -3.124
H15 -1.047 -2.312 -1.230
H16 -1.820 -1.160 -2.336
H17 -1.885 -0.268 -0.037
H18 -0.811 0.723 -1.055
H19 1.197 -0.032 1.867
H20 -1.182 1.696 0.980
H21 1.319 2.421 4.302
H22 -1.257 3.636 2.624

SMILES: CC(=O)CCO/C=C/B(O)O